**Calculated conformers (isolated molecules, atoms numbered as in the SMILES, hydrogens last, ±0.4 kJ/mol)**

CC[C@@H](N)C(=O)OCC1CC1

conformer: shape | energy above the lowest (kJ/mol)
- 1: C1-C2-C3-N4 -64°; C2-C3-N4-H18 -170°; C2-C3-C5-O6 -110°; C3-C5-O7-C8 -175°; C5-O7-C8-C9 94° | 0.0
- 2: C1-C2-C3-N4 66°; C2-C3-N4-H18 74°; C2-C3-C5-O6 -98°; C3-C5-O7-C8 -174°; C5-O7-C8-C9 93° | 0.6
- 3: C1-C2-C3-N4 179°; C2-C3-N4-H18 69°; C2-C3-C5-O6 -79°; C3-C5-O7-C8 -175°; C5-O7-C8-C9 92° | 0.9
- 4: C1-C2-C3-N4 178°; C2-C3-N4-H18 -173°; C2-C3-C5-O6 -81°; C3-C5-O7-C8 -176°; C5-O7-C8-C9 76° | 1.4
- 5: C1-C2-C3-N4 65°; C2-C3-N4-H18 -171°; C2-C3-C5-O6 -100°; C3-C5-O7-C8 -176°; C5-O7-C8-C9 -179° | 2.4

CC[C@@H](N)C(=O)OCCN

- 1: C1-C2-C3-N4 66°; C2-C3-N4-H17 -171°; C2-C3-C5-O6 -97°; C3-C5-O7-C8 -175°; C5-O7-C8-C9 -179° | 0.0
- 2: C1-C2-C3-N4 64°; C2-C3-N4-H17 -170°; C2-C3-C5-O6 -101°; C3-C5-O7-C8 -177°; C5-O7-C8-C9 -88° | 1.9
- 3: C1-C2-C3-N4 65°; C2-C3-N4-H17 -170°; C2-C3-C5-O6 -99°; C3-C5-O7-C8 -177°; C5-O7-C8-C9 83° | 3.2
- 4: C1-C2-C3-N4 180°; C2-C3-N4-H17 69°; C2-C3-C5-O6 -78°; C3-C5-O7-C8 -177°; C5-O7-C8-C9 -87° | 3.9
- 5: C1-C2-C3-N4 59°; C2-C3-N4-H17 -87°; C2-C3-C5-O6 -138°; C3-C5-O7-C8 178°; C5-O7-C8-C9 178° | 4.9

CC[C@@H](N)C(=O)OCSC

- 1: C1-C2-C3-N4 -65°; C2-C3-N4-H17 -170°; C2-C3-C5-O6 -113°; C3-C5-O7-C8 -173°; C5-O7-C8-S9 82° | 0.0
- 2: C1-C2-C3-N4 65°; C2-C3-N4-H17 -171°; C2-C3-C5-O6 -104°; C3-C5-O7-C8 -176°; C5-O7-C8-S9 173° | 5.5
- 3: C1-C2-C3-N4 65°; C2-C3-N4-H17 72°; C2-C3-C5-O6 -103°; C3-C5-O7-C8 -178°; C5-O7-C8-S9 171° | 5.6
- 4: C1-C2-C3-N4 179°; C2-C3-N4-H17 -175°; C2-C3-C5-O6 -80°; C3-C5-O7-C8 -176°; C5-O7-C8-S9 173° | 5.9
- 5: C1-C2-C3-N4 -180°; C2-C3-N4-H17 67°; C2-C3-C5-O6 118°; C3-C5-O7-C8 -178°; C5-O7-C8-S9 93° | 6.1